## Geometry (calculated, gas phase, Å, at the energy minimum)

### CS[C@@]1(OC[C@@H]2CC[C@H](C)CO2)CNC[C@@H]1OCN, C13H26N2O3S

45
C13H26N2O3S
H -3.6683 1.5082 -3.8728
C 2.0491 2.8547 1.6308
C -0.2544 -1.2497 2.6558
H -4.5750 1.6095 -2.3623
O -1.9858 0.5001 -0.3941
H -0.7395 1.3352 -2.6639
H 0.2568 -0.1057 -2.8187
H 4.5680 -0.3585 0.3478
H 2.6418 -2.1598 3.0637
S 3.3295 1.7390 1.0212
H 3.4554 -1.1179 -0.8004
O 0.7159 -1.1981 1.6051
N 3.5060 -1.9748 1.1382
H 2.5804 3.6808 2.0987
H 3.7967 -0.8273 2.8595
H 0.0814 0.9555 0.8325
N -1.5309 -1.6405 2.1679
H -1.8522 -0.9882 1.4625
H 1.4237 2.3796 2.3843
O 1.5717 0.2338 -0.4347
H 1.4297 3.2426 0.8283
H -2.8856 2.0946 -2.4031
C -3.6017 1.3735 -2.7933
H -3.9757 -0.7340 -2.7939
H 1.6284 0.3009 2.6896
H 2.7889 -2.5980 0.7843
H -2.9171 -1.3098 -0.7203
C 2.4651 0.1727 0.6405
H -0.5718 -0.9721 -0.6841
H 0.3773 1.9038 -0.6368
C -3.1918 -0.0536 -2.4493
C 0.3317 0.8919 -0.2248
H -0.3355 -0.2536 3.1009
H -3.9596 0.0980 -0.4246
C -0.6973 0.2662 -2.4434
C -3.0648 -0.2438 -0.9437
C 2.9970 -1.3926 2.3785
H -1.7287 -1.5374 -2.9835
C -0.7343 0.0836 -0.9359
H 0.0740 -1.9512 3.4263
C 3.5885 -0.8254 0.2371
H -1.4994 -2.5657 1.7645
C 1.8726 -0.4540 1.9382
H -1.8928 -0.2541 -4.1719
C -1.8673 -0.4588 -3.1006

Rotational constants (GHz): 0.544, 0.207, 0.185

### CS[C@@]1(OC[C@H]2CC[C@@H](C)CO2)CNC[C@@H]1OCN, C13H26N2O3S

45
C13H26N2O3S
H 4.3955 -0.3191 0.4739
H -2.4914 1.8793 -0.6382
C 3.7842 -0.1294 1.3544
H -0.6939 -0.2660 -3.1879
H 1.8929 0.9042 -0.2862
C 2.6178 -1.1375 1.3182
N 3.2285 1.2343 1.2938
O 0.3013 -0.8444 0.7480
C -2.4411 0.8055 -2.4949
O 2.6699 -1.8126 0.0880
H 0.4320 -2.4352 -1.1677
H -3.5930 0.0937 0.6934
O -1.3110 -1.1008 -1.4703
H 2.6736 -3.8574 0.0345
H -3.9197 -0.8216 -0.7720
H 0.1029 1.6745 4.4711
H 2.6557 -1.8490 2.1486
H 1.1411 2.3683 3.2226
C -1.8720 -0.8598 -0.1857
C 1.8720 1.0707 0.7943
H 1.6805 -3.1470 -1.9655
H -4.0787 1.5665 -1.3095
C -3.0934 1.1240 -1.1535
H -0.4832 1.7706 2.8067
C -2.2033 2.0568 -3.3240
H -0.4126 0.7468 -1.7707
C 1.9354 -3.0543 0.0313
C -0.9101 -0.1232 0.7317
H 3.1713 1.5915 2.2391
H -1.7558 1.8164 -4.2885
H -2.0182 -1.8566 0.2313
C -1.1331 0.0707 -2.2498
H -0.7402 0.9043 0.3964
H 1.2729 1.9545 0.9982
C 0.3948 1.6032 3.4255
N 1.1212 -3.1769 -1.1256
H -3.0997 0.1251 -3.0436
H -1.5308 2.7412 -2.8032
H -1.3468 -0.0877 1.7358
H -3.1383 2.5851 -3.5086
C -3.2104 -0.1381 -0.3025
H 1.3096 -3.1328 0.9178
S 1.0593 -0.0640 3.2262
C 1.3605 -0.2317 1.4267
H 4.4038 -0.2422 2.2405

Rotational constants (GHz): 0.477, 0.232, 0.199